Calculated conformers of CCS(=O)(=O)c1sc(C(F)(F)F)c(N)c1Cl (isolated molecules, atoms numbered as in the SMILES, hydrogens last, machine-learned potential, ±0.1 kcal/mol)

conformer: shape | ΔE (kcal/mol)
1: C1-C2-S3-O4 -49°; C2-S3-C6-S7 -112°; S7-C8-C9-F10 -20°; C8-C13-N14-H22 -26° | 0.00
2: C1-C2-S3-O4 -69°; C2-S3-C6-S7 110°; S7-C8-C9-F10 -100°; C8-C13-N14-H22 26° | 0.56
3: C1-C2-S3-O4 -50°; C2-S3-C6-S7 -110°; S7-C8-C9-F10 56°; C8-C13-N14-H22 -21° | 0.72
4: C1-C2-S3-O4 51°; C2-S3-C6-S7 -94°; S7-C8-C9-F10 -17°; C8-C13-N14-H22 -27° | 0.90